## Computed bond dissociation enthalpies of CS(=O)(=O)c1ccc(C2CC2)cc1 (gas phase, 298.15 K, from a machine-learned potential, ±0.02 eV)

bond,radicals formed,bond dissociation enthalpy (eV)
C-S,methyl radical ([CH3]) + O=[S](=O)c1ccc(C2CC2)cc1,3.104
C-S,C[S](=O)=O + [c]1ccc(C2CC2)cc1,3.650
C-C,CS(=O)(=O)c1cc[c]cc1 + [CH]1CC1,4.927
C-H,[CH2]S(=O)(=O)c1ccc(C2CC2)cc1 + hydrogen atom ([H]),4.517
C-H,CS(=O)(=O)c1[c]cc(C2CC2)cc1 + hydrogen atom ([H]),4.954
C-H,CS(=O)(=O)c1c[c]c(C2CC2)cc1 + hydrogen atom ([H]),4.879
C-H,CS(=O)(=O)c1ccc([C]2CC2)cc1 + hydrogen atom ([H]),4.229
C-H,CS(=O)(=O)c1ccc(C2[CH]C2)cc1 + hydrogen atom ([H]),4.702